Geometry (computed, isolated molecules, Å, at the energy minimum)

26
C8H13FN2OS
F 0.4112 -0.0946 -2.2146
H 0.5825 0.5472 1.9657
H 0.4634 1.5745 0.5319
H -3.2414 2.8591 -0.4995
H 1.2732 -2.0406 -0.6734
H 3.5862 -0.2001 1.3833
C -1.3248 0.2264 -0.7174
N -1.9573 0.0248 0.4344
C -1.7298 1.4282 -1.3296
H 3.2892 -1.6922 0.4888
C 1.7248 -0.1965 0.2819
H 2.1713 0.2201 -0.6229
H -2.0116 -1.5195 -2.6395
H -1.3781 1.8436 -2.2551
H 1.9378 1.5664 1.4929
H -0.7119 -1.3307 1.1547
C -0.3088 -0.7519 -1.2220
C 1.1326 0.9396 1.1096
C 0.7050 -1.2526 -0.1708
O 0.0470 -1.8767 0.9072
N -2.7559 1.0937 0.5710
C 2.8154 -0.9072 1.0785
S -1.1041 -2.2126 -1.9418
C -2.6584 1.9568 -0.4622
H 2.3929 -1.3637 1.9728
H -3.3504 1.1583 1.3759
SMILES: CC(C)[C@@H](O)[C@@](F)(S)c1cc[nH]n1